## Calculated enthalpies of isomers (isolated molecules, 298.15 K, machine-learned potential, ±0.3 kcal/mol)

### C9H15N5O2

isomer	relative enthalpy (kcal/mol)
CCCO/C(=N\O)[C@H](c1nnn[nH]1)C1CC1	3.5
CCCO/C(=N/O)[C@H](c1nnn[nH]1)C1CC1	0.0

### C13H13NO

isomer	relative enthalpy (kcal/mol)
N#CC/C=C(/Oc1ccccc1)C1CC1	2.1
N#CC/C=C(\Oc1ccccc1)C1CC1	0.0

### C15H20BrN3O3

isomer	relative enthalpy (kcal/mol)
NC(=O)[C@H]1C[C@H](Br)[C@H]2CCCC[C@H]2[C@H]1NC(=O)c1cocn1	10.0
NC(=O)[C@H]1C[C@H](Br)[C@@H]2CCCC[C@@H]2[C@H]1NC(=O)c1cocn1	3.2
NC(=O)[C@H]1C[C@H](Br)[C@H]2CCCC[C@H]2[C@@H]1NC(=O)c1cocn1	2.1
NC(=O)[C@H]1C[C@H](Br)[C@@H]2CCCC[C@H]2[C@@H]1NC(=O)c1cocn1	0.0